# Computed tautomers (gas phase, 298.15 K, ±2 kJ/mol)

tautomer A,tautomer B,ΔH (A to B) (kJ/mol),ΔG (A to B) (kJ/mol)
N=C(O)c1cnc(C=O)cn1,NC(=O)c1cnc(C=O)cn1,-50,-52